Bond dissociation enthalpy by substituent (computed, gas phase, 298.15 K, ±0.5 kcal/mol):

{"substituent": "vinyl", "molecule": "C=CCC(O)CC(C)=O", "product": "C=C[CH]C(O)CC(C)=O + [H]", "bond_dissociation_enthalpy_kcal_per_mol": 86.4}
{"substituent": "acetyl", "molecule": "CC(=O)CC(O)CC(C)=O", "product": "CC(=O)[CH]C(O)CC(C)=O + [H]", "bond_dissociation_enthalpy_kcal_per_mol": 93.0}
{"substituent": "mercapto", "molecule": "CC(=O)CC(O)CS", "product": "CC(=O)CC(O)[CH]S + [H]", "bond_dissociation_enthalpy_kcal_per_mol": 94.5}
{"substituent": "tert-butyl", "molecule": "CC(=O)CC(O)CC(C)(C)C", "product": "CC(=O)CC(O)[CH]C(C)(C)C + [H]", "bond_dissociation_enthalpy_kcal_per_mol": 99.4}
{"substituent": "H", "molecule": "CC(=O)CC(C)O", "product": "[CH2]C(O)CC(C)=O + [H]", "bond_dissociation_enthalpy_kcal_per_mol": 102.8}